Bond lengths and angles of O=S(=O)([C@H]1CC[C@H]2CCSCC[C@@H]2C1)[C@@H](CO)N1CCC1, calculated (isolated molecules, atoms numbered as in the SMILES, hydrogens last)

bond: length (Å)
- O1=S2: 1.439
- S2=O3: 1.437
- S2-C4: 1.782
- C4-C5: 1.542
- C5-C6: 1.529
- C6-C7: 1.527
- C7-C8: 1.527
- C8-C9: 1.526
- C9-S10: 1.807
- S10-C11: 1.807
- C11-C12: 1.522
- C12-C13: 1.534
- C13-C14: 1.539
- S2-C15: 1.811
- C15-C16: 1.524
- C16-O17: 1.414
- C15-N18: 1.442
- N18-C19: 1.488
- C19-C20: 1.536
- C20-C21: 1.535
- C14-C4: 1.524
- C21-N18: 1.488
- C13-C7: 1.550

angle: value (degrees)
- O1-S2-O3: 119.4
- O1-S2-C4: 108.4
- O1-S2-C15: 107.0
- O3-S2-C4: 107.9
- O3-S2-C15: 104.5
- C4-S2-C15: 109.2
- S2-C4-C5: 107.2
- S2-C4-C14: 112.6
- C5-C4-C14: 110.7
- C4-C5-C6: 110.3
- C5-C6-C7: 112.5
- C6-C7-C8: 109.0
- C6-C7-C13: 110.9
- C8-C7-C13: 114.1